Conformers, computed (gas phase, atoms numbered as in the SMILES, hydrogens last, ±0.4 kJ/mol):

**O=C(NCc1ccnnc1)[C@H]1C[C@H]2NCCCC[C@@]23CC[C@@H]13**

conformer: shape | energy above the lowest (kJ/mol)
- 1: O1-C2-N3-C4 -9°; C2-N3-C4-C5 -81°; N3-C4-C5-C6 79°; O1-C2-C11-C12 -4° | 0.00
- 2: O1-C2-N3-C4 6°; C2-N3-C4-C5 85°; N3-C4-C5-C6 -74°; O1-C2-C11-C12 -159° | 1.06
- 3: O1-C2-N3-C4 0°; C2-N3-C4-C5 -90°; N3-C4-C5-C6 58°; O1-C2-C11-C12 -178° | 1.36
- 4: O1-C2-N3-C4 1°; C2-N3-C4-C5 90°; N3-C4-C5-C6 -63°; O1-C2-C11-C12 -26° | 1.67
- 5: O1-C2-N3-C4 -7°; C2-N3-C4-C5 -90°; N3-C4-C5-C6 -111°; O1-C2-C11-C12 -9° | 2.90

**O=C(NCc1cnc(C(F)(F)F)s1)Nc1ccncn1**

- 1: O1-C2-N3-C4 -3°; C2-N3-C4-C5 -79°; N3-C4-C5-C6 -111°; N7-C8-C9-F10 -60°; O1-C2-N14-C15 178°; hydrogen bond N3-H···N20 1.94 Å | 0.00
- 2: O1-C2-N3-C4 -3°; C2-N3-C4-C5 -78°; N3-C4-C5-C6 -114°; N7-C8-C9-F10 -65°; O1-C2-N14-C15 178°; hydrogen bond N3-H···N20 1.94 Å | 0.13
- 3: O1-C2-N3-C4 2°; C2-N3-C4-C5 94°; N3-C4-C5-C6 -9°; N7-C8-C9-F10 -63°; O1-C2-N14-C15 180°; hydrogen bond N3-H···N20 1.92 Å | 7.59
- 4: O1-C2-N3-C4 5°; C2-N3-C4-C5 102°; N3-C4-C5-C6 0°; N7-C8-C9-F10 -57°; O1-C2-N14-C15 -176°; hydrogen bond N3-H···N20 1.92 Å | 7.63
- 5: O1-C2-N3-C4 13°; C2-N3-C4-C5 76°; N3-C4-C5-C6 -85°; N7-C8-C9-F10 -54°; O1-C2-N14-C15 -3° | 16.35

**O=C(NCc1nccc(CCO)n1)c1nnco1**

- 1: O1-C2-N3-C4 -1°; C2-N3-C4-C5 -173°; N3-C4-C5-N6 -2°; C8-C9-C10-C11 158°; C9-C10-C11-O12 69°; hydrogen bond O12-H···N13 2.11 Å | 0.00
- 2: O1-C2-N3-C4 -1°; C2-N3-C4-C5 -179°; N3-C4-C5-N6 173°; C8-C9-C10-C11 167°; C9-C10-C11-O12 -62° | 4.56
- 3: O1-C2-N3-C4 0°; C2-N3-C4-C5 -178°; N3-C4-C5-N6 -2°; C8-C9-C10-C11 -100°; C9-C10-C11-O12 66° | 5.63
- 4: O1-C2-N3-C4 -1°; C2-N3-C4-C5 -179°; N3-C4-C5-N6 180°; C8-C9-C10-C11 -103°; C9-C10-C11-O12 -179° | 8.49
- 5: O1-C2-N3-C4 0°; C2-N3-C4-C5 -176°; N3-C4-C5-N6 -1°; C8-C9-C10-C11 -108°; C9-C10-C11-O12 63° | 9.51

**O=C(NCc1ncno1)c1n[nH]cc1/C=N\c1nc[nH]n1**

- 1: O1-C2-N3-C4 -1°; C2-N3-C4-C5 -178°; N3-C4-C5-N6 -2°; O1-C2-C10-N11 -180°; C13-C14-C15-N16 -11° | 0.00
- 2: O1-C2-N3-C4 -10°; C2-N3-C4-C5 -77°; N3-C4-C5-N6 -13°; O1-C2-C10-N11 177°; C13-C14-C15-N16 -1° | 2.59
- 3: O1-C2-N3-C4 9°; C2-N3-C4-C5 96°; N3-C4-C5-N6 4°; O1-C2-C10-N11 -176°; C13-C14-C15-N16 -13° | 2.63
- 4: O1-C2-N3-C4 -6°; C2-N3-C4-C5 -94°; N3-C4-C5-N6 -174°; O1-C2-C10-N11 176°; C13-C14-C15-N16 -19° | 5.32

**O=C(NCc1onc2c1CC2)c1cnsn1**

- 1: O1-C2-N3-C4 -6°; C2-N3-C4-C5 -77°; N3-C4-C5-O6 -89°; O1-C2-C12-C13 -3° | 0.00
- 2: O1-C2-N3-C4 -7°; C2-N3-C4-C5 -77°; N3-C4-C5-O6 -83°; O1-C2-C12-C13 -2° | 0.03
- 3: O1-C2-N3-C4 -5°; C2-N3-C4-C5 -75°; N3-C4-C5-O6 -84°; O1-C2-C12-C13 0° | 0.05
- 4: O1-C2-N3-C4 4°; C2-N3-C4-C5 76°; N3-C4-C5-O6 130°; O1-C2-C12-C13 3° | 1.68

**O=C(NCn1ccc(/C=C/c2cccc(Br)c2)c1)C1CCC1**

- 1: O1-C2-N3-C4 -6°; C2-N3-C4-N5 -88°; N3-C4-N5-C6 -95°; C7-C8-C9-C10 0°; C9-C10-C11-C12 -179° | 0.00
- 2: O1-C2-N3-C4 11°; C2-N3-C4-N5 83°; N3-C4-N5-C6 -79°; C7-C8-C9-C10 2°; C9-C10-C11-C12 10° | 1.66
- 3: O1-C2-N3-C4 -7°; C2-N3-C4-N5 -87°; N3-C4-N5-C6 -96°; C7-C8-C9-C10 -1°; C9-C10-C11-C12 -4° | 2.97
- 4: O1-C2-N3-C4 -7°; C2-N3-C4-N5 -86°; N3-C4-N5-C6 -95°; C7-C8-C9-C10 0°; C9-C10-C11-C12 0° | 9.92
- 5: O1-C2-N3-C4 -11°; C2-N3-C4-N5 -83°; N3-C4-N5-C6 80°; C7-C8-C9-C10 177°; C9-C10-C11-C12 -7° | 11.45